Conformers (calculated, gas phase, atoms numbered as in the SMILES, hydrogens last, from a machine-learned potential, ±0.4 kJ/mol)

COC(CCCl)(OC)P(C)C

conformer	shape	ΔE (kJ/mol)
1	C1-O2-C3-C4 55°; O2-C3-C4-C5 174°; C3-C4-C5-Cl6 179°; O2-C3-O7-C8 -64°; O2-C3-P9-C10 30°	0.00
2	C1-O2-C3-C4 -56°; O2-C3-C4-C5 96°; C3-C4-C5-Cl6 -176°; O2-C3-O7-C8 56°; O2-C3-P9-C10 77°	6.20
3	C1-O2-C3-C4 57°; O2-C3-C4-C5 51°; C3-C4-C5-Cl6 -174°; O2-C3-O7-C8 -53°; O2-C3-P9-C10 156°	6.57
4	C1-O2-C3-C4 -173°; O2-C3-C4-C5 -26°; C3-C4-C5-Cl6 -176°; O2-C3-O7-C8 61°; O2-C3-P9-C10 -171°	7.22
5	C1-O2-C3-C4 -62°; O2-C3-C4-C5 152°; C3-C4-C5-Cl6 172°; O2-C3-O7-C8 55°; O2-C3-P9-C10 59°	9.08

CN(C)[C@@H]1O[C@@H]1Br

conformer	shape	ΔE (kJ/mol)
1	C1-N2-C4-O5 -78°	0.00
2	C1-N2-C4-O5 32°	10.49

15
CN(C)[C@@H]1O[C@@H]1Br conformer 1, 0.00 kJ/mol
C -0.21 -1.26 -1.19
N 0.16 -0.06 -0.46
C 1.54 -0.11 -0.00
C -0.71 0.15 0.63
O -1.99 0.70 0.31
C -1.10 1.50 1.02
Br -0.38 3.03 0.14
H -1.24 -1.17 -1.53
H 0.43 -1.36 -2.07
H -0.10 -2.17 -0.59
H 1.73 -0.96 0.67
H 1.79 0.82 0.52
H 2.20 -0.21 -0.86
H -0.76 -0.64 1.38
H -1.37 1.75 2.04

15
CN(C)[C@@H]1O[C@@H]1Br conformer 2, 10.49 kJ/mol
C 0.05 1.47 0.51
N -0.62 0.36 -0.15
C -0.51 0.39 -1.59
C -0.48 -0.94 0.37
O -0.33 -1.09 1.78
C 0.70 -1.60 0.96
Br 2.43 -0.79 1.05
H 1.08 1.60 0.18
H 0.05 1.31 1.59
H -0.51 2.38 0.29
H 0.53 0.27 -1.94
H -0.88 1.35 -1.95
H -1.12 -0.40 -2.03
H -1.22 -1.62 -0.07
H 0.81 -2.68 0.98

CN(C)[C@@H]1O[C@H]1Br

conformer	shape	ΔE (kJ/mol)
1	C1-N2-C4-O5 -178°	0.00
2	C1-N2-C4-O5 -75°	0.05

15
CN(C)[C@@H]1O[C@H]1Br conformer 1, 0.00 kJ/mol
C 0.78 0.34 -1.55
N 0.49 0.58 -0.15
C 1.32 -0.21 0.73
C -0.90 0.53 0.11
O -1.31 0.79 1.45
C -1.59 -0.48 0.93
Br -3.43 -0.89 0.61
H 0.61 -0.71 -1.85
H 0.16 0.98 -2.18
H 1.82 0.58 -1.74
H 1.05 -0.02 1.76
H 2.35 0.07 0.58
H 1.23 -1.29 0.53
H -1.49 1.03 -0.64
H -1.09 -1.31 1.40

15
CN(C)[C@@H]1O[C@H]1Br conformer 2, 0.05 kJ/mol
C 0.11 -1.73 -0.34
N 0.13 -0.28 -0.48
C 1.49 0.23 -0.48
C -0.61 0.33 0.56
O -2.04 0.25 0.42
C -1.43 1.50 0.26
Br -1.78 2.80 1.62
H 0.63 -2.18 -1.19
H -0.92 -2.07 -0.35
H 0.60 -2.07 0.59
H 1.48 1.32 -0.60
H 2.03 -0.01 0.45
H 2.04 -0.20 -1.32
H -0.27 0.19 1.58
H -1.47 1.93 -0.73

C=C[C@@H]1O[C@@H]1c1ccc(OC)cc1

conformer	shape	ΔE (kJ/mol)
1	C1-C2-C3-O4 -137°; O4-C5-C6-C7 -1°; C8-C9-O10-C11 0°	0.00
2	C1-C2-C3-O4 -138°; O4-C5-C6-C7 -2°; C8-C9-O10-C11 -180°	0.49
3	C1-C2-C3-O4 -8°; O4-C5-C6-C7 3°; C8-C9-O10-C11 0°	3.92

C=C[C@@H]1O[C@H]1c1ccc(OC)cc1

conformer	shape	ΔE (kJ/mol)
1	C1-C2-C3-O4 -144°; O4-C5-C6-C7 -160°; C8-C9-O10-C11 -1°	0.00
2	C1-C2-C3-O4 1°; O4-C5-C6-C7 22°; C8-C9-O10-C11 -179°	1.14
3	C1-C2-C3-O4 1°; O4-C5-C6-C7 18°; C8-C9-O10-C11 0°	1.20
4	C1-C2-C3-O4 107°; O4-C5-C6-C7 16°; C8-C9-O10-C11 -2°	10.24

O=C(CC1CC1)OC[N+](=O)[O-]

conformer	shape	ΔE (kJ/mol)
1	O1-C2-C3-C4 -5°; C2-C3-C4-C5 -155°; O1-C2-O7-C8 6°; C2-O7-C8-N9 79°; O7-C8-N9-O10 -4°	0.00
2	O1-C2-C3-C4 8°; C2-C3-C4-C5 85°; O1-C2-O7-C8 5°; C2-O7-C8-N9 79°; O7-C8-N9-O10 176°	0.03
3	O1-C2-C3-C4 -12°; C2-C3-C4-C5 -85°; O1-C2-O7-C8 6°; C2-O7-C8-N9 79°; O7-C8-N9-O10 175°	0.15
4	O1-C2-C3-C4 115°; C2-C3-C4-C5 -79°; O1-C2-O7-C8 5°; C2-O7-C8-N9 79°; O7-C8-N9-O10 177°	1.42
5	O1-C2-C3-C4 118°; C2-C3-C4-C5 -147°; O1-C2-O7-C8 3°; C2-O7-C8-N9 80°; O7-C8-N9-O10 178°	1.44